Reaction thermochemistry, computed (gas phase, 298.15 K, ±0.5 kcal/mol):

reaction,type,heat of reaction (kcal/mol),Gibbs energy of reaction (kcal/mol)
CC(C)C1C2C=CC21 + C = CC + CCC1C2C=CC21,exchange of groups with methane,4.6,3.6
CC(C)C1C2C=CC21 + [H][H] = CC(C)CC1C=CC1,opening of the three-membered ring with hydrogen,-44.1,-36.2